Computed conformers (gas phase, atoms numbered as in the SMILES, hydrogens last, machine-learned potential, ±0.004 eV):

**O=C[C@@H]1N[C@@H]1C1CC1**

conformer  shape                                relative energy (eV)
1          O1-C2-C3-N4 11°; N4-C5-C6-C7 104°    0.000
2          O1-C2-C3-N4 -159°; N4-C5-C6-C7 -5°   0.024
3          O1-C2-C3-N4 -159°; N4-C5-C6-C7 114°  0.069
4          O1-C2-C3-N4 13°; N4-C5-C6-C7 42°     0.100

**O=C[C@@H]1N[C@@H]1C1CCC1**

conformer  shape                                 relative energy (eV)
1          O1-C2-C3-N4 11°; N4-C5-C6-C7 89°      0.000
2          O1-C2-C3-N4 -159°; N4-C5-C6-C7 97°    0.053
3          O1-C2-C3-N4 -163°; N4-C5-C6-C7 82°    0.057
4          O1-C2-C3-N4 -160°; N4-C5-C6-C7 -162°  0.092
5          O1-C2-C3-N4 14°; N4-C5-C6-C7 119°     0.097

**O=C[C@@H]1N[C@H]1C1CCC1**

conformer  shape                              relative energy (eV)
1          O1-C2-C3-N4 14°; N4-C5-C6-C7 -68°  0.000
2          O1-C2-C3-N4 15°; N4-C5-C6-C7 24°   0.043
3          O1-C2-C3-N4 14°; N4-C5-C6-C7 35°   0.054
4          O1-C2-C3-N4 15°; N4-C5-C6-C7 -92°  0.060
5          O1-C2-C3-N4 15°; N4-C5-C6-C7 148°  0.067

**O=C[C@@H]1N[C@@H]1[C@H]1CO1**

conformer  shape                                 relative energy (eV)
1          O1-C2-C3-N4 10°; N4-C5-C6-C7 116°     0.000
2          O1-C2-C3-N4 -157°; N4-C5-C6-C7 6°     0.050
3          O1-C2-C3-N4 -154°; N4-C5-C6-C7 124°   0.079
4          O1-C2-C3-N4 -179°; N4-C5-C6-C7 -120°  0.086

**O=C[C@@H]1N[C@@H]1C=O**

conformer  shape                                relative energy (eV)
1          O1-C2-C3-N4 9°; N4-C5-C6-O7 149°     0.000
2          O1-C2-C3-N4 -158°; N4-C5-C6-O7 157°  0.050

**O=C[C@@H]1N[C@H]1Cl**

conformer  shape              relative energy (eV)
1          O1-C2-C3-N4 15°    0.000
2          O1-C2-C3-N4 -156°  0.072